Calculated reaction thermochemistry (gas phase, 298.15 K, ±3 kJ/mol)

| reaction | type | heat of reaction (kJ/mol) |
| --- | --- | --- |
| NC(=O)CCC(=O)NCO + methane (C) ⇌ acetamide (CC(N)=O) + CCC(=O)NCO | exchange of groups with methane | 25 |
| NC(=O)CCC(=O)NCO + chlorine (ClCl) ⇌ NC(=O)CCC(=O)NC(O)Cl + hydrogen chloride (Cl) | chlorination of a saturated carbon | -138 |
| NC(=O)CCC(=O)NCO + methane (C) ⇌ CC(=O)NCO + CCC(N)=O | exchange of groups with methane | 24 |
| NC(=O)CCC(=O)NCO + water (O) ⇌ ammonia (N) + O=C(O)CCC(=O)NCO | hydrolysis of the C(=O)-N bond | 11 |